**Conformers of COC(=O)[C@@H](C)[C@@H]1[C@@H](C=O)[C@](C(C)=O)(C(=O)O)S[C@H]1C(=O)O (calculated, gas phase, atoms numbered as in the SMILES, hydrogens last, from a machine-learned potential, ±0.1 kcal/mol)**

conformer: shape | relative energy (kcal/mol)
- 1: C1-O2-C3-O4 1°; O2-C3-C5-C6 74°; C3-C5-C7-C8 56°; C7-C8-C9-O10 -4°; C8-C11-C12-C13 127° | 0.00
- 2: C1-O2-C3-O4 3°; O2-C3-C5-C6 -36°; C3-C5-C7-C8 64°; C7-C8-C9-O10 -26°; C8-C11-C12-C13 -176° | 1.59
- 3: C1-O2-C3-O4 0°; O2-C3-C5-C6 -48°; C3-C5-C7-C8 -178°; C7-C8-C9-O10 131°; C8-C11-C12-C13 -49° | 3.45